Reaction enthalpies from bond strengths (calculated, isolated molecules, 298.15 K, bond dissociation enthalpies in kJ/mol, ±2 kJ/mol):

C=Cc1cccc(C=CCCN)c1 + ClCl (chlorine) → Cl (hydrogen chloride) + C=Cc1cc(C=CCCN)ccc1Cl
Broken: H-C in C=Cc1cccc(C=CCCN)c1 470.8, Cl-Cl in ClCl (chlorine) 242.0
Formed: H-Cl in Cl (hydrogen chloride) 431.1, C-Cl in C=Cc1cc(C=CCCN)ccc1Cl 402.6
ΔH = 712.8 - 833.7 = -120.9 kJ/mol

C=Cc1cccc(C=CCCO)c1 + [H][H] (hydrogen) → CCO (ethanol) + C=Cc1cccc(C=C)c1
Broken: C-C in C=Cc1cccc(C=CCCO)c1 427.7, H-H in [H][H] (hydrogen) 435.4
Formed: C-H in CCO (ethanol) 426.3, C-H in C=Cc1cccc(C=C)c1 464.0
ΔH = 863.1 - 890.3 = -27.2 kJ/mol